Heats of reaction, computed (isolated molecules, 298.15 K, machine-learned potential, ±1.8 kJ/mol):

reaction: heat of reaction (kJ/mol), Gibbs energy of reaction (kJ/mol), log10 K
CC(Cl)CCCl = C=CC(C)Cl + hydrogen chloride (Cl): 68, 23, -4.1